Computed deprotonation enthalpies of CC(=O)OCc1cnccc1CCNc1ccn(C=O)c1 (isolated molecules, 298.15 K, ±0.7 kcal/mol)

{"ion_formed": "CC(=O)OCc1cnccc1CC[N-]c1ccn(C=O)c1", "atom": "N", "deprotonation_enthalpy_kcal_per_mol": 350.6}
{"ion_formed": "[CH2-]C(=O)OCc1cnccc1CCNc1ccn(C=O)c1", "atom": "C", "deprotonation_enthalpy_kcal_per_mol": 358.7}